## Vibrations of SCNCBr, C2H6BrNS, calculated (isolated molecules, harmonic)

Harmonic vibrations (cm^-1): 79, 100, 231, 315, 368, 410, 516, 658, 715, 789, 900, 1033, 1068, 1188, 1206, 1276, 1337, 1342, 1480, 1500, 1526, 2700, 3073, 3131, 3133, 3217, 3575
Zero-point energy: 220.5 kJ/mol
Entropy at 298.15 K (vibrations below 60 cm^-1 counted as 60): 352.1 J/(mol K)
Rotational constants (GHz): 4.153, 1.244, 0.998